Calculated bonds broken and formed (isolated molecules, 298.15 K, bond dissociation enthalpies in kJ/mol, from a machine-learned potential, ±2 kJ/mol):

CC(CN)c1ccc([N+](=O)[O-])cc1 + hydrogen fluoride (F) -> CC(CN)c1ccc(F)cc1 + O=[NH+][O-]; broken C-N in CC(CN)c1ccc([N+](=O)[O-])cc1 310.9, F-H in hydrogen fluoride (F) 570.3; formed C-F in CC(CN)c1ccc(F)cc1 529.7, N-H in O=[NH+][O-] 294.5; ΔH 881.2 - 824.2 = 57.0 kJ/mol